# Calculated reaction enthalpies from bond strengths (isolated molecules, 298.15 K, bond dissociation enthalpies in kcal/mol, machine-learned potential, ±0.5 kcal/mol)

CCc1nc(O)cs1 + hydrogen ([H][H]) → Cc1nc(O)cs1 + methane (C): ΔH -12.3 kcal/mol
  broken: C-C in CCc1nc(O)cs1 74.9, H-H in hydrogen ([H][H]) 104.1
  formed: C-H in Cc1nc(O)cs1 86.6, C-H in methane (C) 104.7

C#Cc1nc(CO)cs1 + methane (C) → C#Cc1nc(CC)cs1 + water (O): ΔH -10.1 kcal/mol
  broken: C-O in C#Cc1nc(CO)cs1 82.8, C-H in methane (C) 104.7
  formed: C-C in C#Cc1nc(CC)cs1 79.0, O-H in water (O) 118.6

Oc1cnoc1 + chloromethane (CCl) → methane (C) + Oc1conc1Cl: ΔH -3.5 kcal/mol
  broken: H-C in Oc1cnoc1 117.2, C-Cl in chloromethane (CCl) 83.6
  formed: H-C in methane (C) 104.7, C-Cl in Oc1conc1Cl 99.6